Isomers, calculated (isolated molecules, 298.15 K):

C9H14O2 (±0.02 eV)

isomer: ΔH relative to the lowest isomer listed (eV)
- CC(=O)C[C@@H]1O[C@H]1C1CCC1: 1.357
- CC[C@@H]1COC(=O)[C@H]1C1CC1: 0.000

C3H6N2O2 (±0.007 eV)

- N[N@@]1C[C@H]1C(=O)O: 0.029
- N[N@@]1C[C@@H]1C(=O)O: 0.000

C16H26N2O3 (±0.04 eV)

- CCOc1ccn(CN[C@@H]2CCO[C@@H]2OC2CCCC2)c1: 2.966
- CO[C@@]1(CO)C[C@]2(C#N)NC[C@@H](C)[C@]23CCC[C@@H]3C[C@@H]1O: 2.591
- CCOC(=O)[C@@]12CCCC[C@@]13CN(C(N)=O)CC[C@H]3CC2: 0.000

C6H12O4S (±0.009 eV)

- CC(=O)O[C@@H](CO)C[S@](C)=O: 0.043
- CC(=O)O[C@@H](CO)C[S@@](C)=O: 0.000

C9H7F4NO2S (±0.03 eV)

- NS(=O)(=O)[C@@]1(F)Cc2cccc(C(F)(F)F)c21: 1.041
- CC(=O)c1cc(SCOC(F)(F)F)cc(F)n1: 0.000

C7H11BrN2O (±0.02 eV)

- CNc1[nH]cc(Br)c1CCO: 0.080
- CC(C)(C)c1c(Br)n[nH]c1O: 0.032
- CO[C@@H]1C[C@@H](Br)NC[C@H]1C#N: 0.000

C8H8O2S (±0.009 eV)

- O=C(/C=C/O)Cc1cccs1: 0.346
- O=C(/C=C\O)Cc1cccs1: 0.000

C10H15F3N2O2 (±0.012 eV)

- N#COC[C@@H](OC(F)(F)F)[C@@H]1CCCNCC1: 0.012
- N#COC[C@@H](OC(F)(F)F)[C@H]1CCCNCC1: 0.000